Calculated effects of one substituent (gas phase, 298.15 K, machine-learned potential, ±0.02 eV):

**Bond dissociation enthalpy**

substituent,molecule,product,bond dissociation enthalpy (eV)
allyl,C=CCc1ccc(C(C)=O)[nH]1,C=CCc1c[c]c(C(C)=O)[nH]1 + [H],5.160
bromo,CC(=O)c1ccc(Br)[nH]1,CC(=O)c1[c]cc(Br)[nH]1 + [H],5.171
H,CC(=O)c1ccc[nH]1,CC(=O)c1[c]cc[nH]1 + [H],5.171
benzyl,CC(=O)c1ccc(Cc2ccccc2)[nH]1,CC(=O)c1[c]cc(Cc2ccccc2)[nH]1 + [H],5.159
acetyl,CC(=O)c1ccc(C(C)=O)[nH]1,CC(=O)c1[c]cc(C(C)=O)[nH]1 + [H],5.171

**Hydrolysis of the C(=O)-N bond with O**

substituent,molecule,product,reaction enthalpy (eV)
acetoxy,CC(=O)OCC(=O)N(C)COC(C)=O,CC(=O)OCC(=O)O + CNCOC(C)=O,0.138
ethyl,CCCC(=O)N(C)COC(C)=O,CCCC(=O)O + CNCOC(C)=O,0.069
benzyl,CC(=O)OCN(C)C(=O)CCc1ccccc1,CNCOC(C)=O + O=C(O)CCc1ccccc1,0.124
carboxy,CC(=O)OCN(C)C(=O)CC(=O)O,CNCOC(C)=O + O=C(O)CC(=O)O,0.227
cyanomethyl,CC(=O)OCN(C)C(=O)CCC#N,CNCOC(C)=O + N#CCCC(=O)O,0.116

**Imine formation with methylamine with CN**

substituent,molecule,product,reaction enthalpy (eV)
ethyl,CCC(=O)C(=O)SC,CCC(=NC)C(=O)SC + O,-0.144
carboxy,CSC(=O)C(=O)C(=O)O,CN=C(C(=O)O)C(=O)SC + O,-0.436
benzyl,CSC(=O)C(=O)Cc1ccccc1,CN=C(Cc1ccccc1)C(=O)SC + O,-0.191
trifluoromethyl,CSC(=O)C(=O)C(F)(F)F,CN=C(C(=O)SC)C(F)(F)F + O,-0.262
cyano,CSC(=O)C(=O)C#N,CN=C(C#N)C(=O)SC + O,-0.520